## Computed enthalpies of isomers (isolated molecules, 298.15 K)

### C15H24N4O (±0.013 eV)

isomer                                     relative enthalpy (eV)
ON[C@@H]1CCCC[C@H]2[C@H]1NCN2CNc1ccccc1    0.000
ON[C@@H]1CCCC[C@@H]2[C@H]1NCN2CNc1ccccc1   0.061
ON[C@@H]1CCCC[C@@H]2[C@@H]1NCN2CNc1ccccc1  0.031
ON[C@@H]1CCCC[C@H]2[C@@H]1NCN2CNc1ccccc1   0.078

### C11H12N2O4 (±0.03 eV)

isomer                                     relative enthalpy (eV)
CC(=O)NCC(=O)O/N=C/Oc1ccccc1               2.746
C=C[C@@H](OC(=O)Cc1ccc(N)cc1)[N+](=O)[O-]  4.278
COC(=O)c1cccc(C(=O)NCC(N)=O)c1             0.000